**Calculated heats of reaction (isolated molecules, 298.15 K, from a machine-learned potential, ±0.7 kcal/mol)**

reaction                                                                        type                                             ΔH (kcal/mol)  ΔG (kcal/mol)
C=CCCCCCC(C)C + C -> C=CCCCCCCC + CC                                            exchange of groups with methane                  4.6            3.4
C=CCCCCCC(C)C + BrBr -> CC(C)CCCCCC(Br)CBr                                      addition of bromine to the C=C bond              -29.8          -16.7
C=CCCCCCC(C)C + O -> CC(C)CCCCCC(C)O                                            addition of water to the C=C bond                -11.7          -0.1
C=CCCCCCC(C)C + ClCl -> C=CC(Cl)CCCCC(C)C + Cl                                  chlorination of a saturated carbon               -31.0          -30.0
COC(C)=NCc1ccc(N)cc1 + ClCl -> COC(C)=NCc1ccc(N)c(Cl)c1 + Cl                    chlorination of the aromatic ring                -30.8          -30.0
COC(C)=NCc1ccc(N)cc1 + O[N+](=O)[O-] -> COC(C)=NCc1ccc(N)c([N+](=O)[O-])c1 + O  nitration of the aromatic ring with nitric acid  -33.1          -31.2
COC(C)=NCc1ccc(N)cc1 + ClCl -> CC(=NCc1ccc(N)cc1)OCCl + Cl                      chlorination of a saturated carbon               -26.0          -24.8
COC(C)=NCc1ccc(N)cc1 + C -> CC + COC=NCc1ccc(N)cc1                              exchange of groups with methane                  7.2            6.3
NC(=O)CN=CCF + C -> CC=NCC(N)=O + CF                                            exchange of groups with methane                  1.8            0.6
NC(=O)CN=CCF + O -> N + O=C(O)CN=CCF                                            hydrolysis of the C(=O)-N bond                   4.2            4.5
NC(=O)CN=CCF + C -> CCN=CCF + NC=O                                              exchange of groups with methane                  8.8            6.4
NC(=O)CN=CCF + ClCl -> NC(=O)CN=CC(F)Cl + Cl                                    chlorination of a saturated carbon               -29.8          -29.1
c1ccc2occc2c1 + O[N+](=O)[O-] -> O=[N+]([O-])c1cccc2occc12 + O                  nitration of the aromatic ring with nitric acid  -30.5          -29.1
c1ccc2occc2c1 + ClCl -> Clc1coc2ccccc12 + Cl                                    chlorination of the aromatic ring                -26.3          -25.9
c1ccc2occc2c1 + ClCl -> Clc1cc2ccccc2o1 + Cl                                    chlorination of the aromatic ring                -27.0          -26.5
c1ccc2occc2c1 + O[N+](=O)[O-] -> O=[N+]([O-])c1ccc2ccoc2c1 + O                  nitration of the aromatic ring with nitric acid  -30.6          -29.3